Bond lengths and angles (calculated, isolated molecules, atoms numbered as in the SMILES, hydrogens last)

COCC(=O)/C=C\CNC(C)=O

bond,length (Å)
C1-O2,1.414
O2-C3,1.403
C3-C4,1.524
C4=O5,1.220
C4-C6,1.475
C6=C7,1.342
C7-C8,1.507
C8-N9,1.448
N9-C10,1.358
C10-C11,1.508
C10=O12,1.220
C1-H13,1.093
C1-H14,1.085
C1-H15,1.094
C3-H16,1.091
C3-H17,1.094
C6-H18,1.081
C7-H19,1.083
C8-H20,1.087
C8-H21,1.086
N9-H22,1.005
C11-H23,1.087
C11-H24,1.088
C11-H25,1.087

angle,value (degrees)
C1-O2-C3,111.8
O2-C3-C4,114.5
C3-C4-O5,119.1
C3-C4-C6,117.0
O5-C4-C6,123.9
C4-C6-C7,124.0
C6-C7-C8,125.4
C7-C8-N9,112.5
C8-N9-C10,120.1
N9-C10-C11,115.7
N9-C10-O12,122.2
C11-C10-O12,122.1

O=[N+]([O-])[C@H](F)CO

bond,length (Å)
O1=N2,1.221
N2-O3,1.210
N2-C4,1.510
C4-F5,1.353
C4-C6,1.512
C6-O7,1.403
C4-H8,1.087
C6-H9,1.093
C6-H10,1.086
O7-H11,0.961

angle,value (degrees)
O1-N2-O3,127.2
O1-N2-C4,113.9
O3-N2-C4,118.9
N2-C4-F5,108.2
N2-C4-C6,109.1
F5-C4-C6,110.0
C4-C6-O7,111.5